Distorted molecules, calculated positions (Å), displacements from the relaxed shape (Å), forces (kcal/mol/Å, ±0.2) and work on the way back, half of force times distance (kcal/mol). Atoms in the order of the SMILES, hydrogens last

C=C/C=C\N[C@@H](C=C)c1ccncc1

Positions:
C1 -0.261 1.564 4.791
C2 -0.058 1.286 3.496
C3 -0.851 0.343 2.735
C4 -0.659 0.027 1.441
N5 0.352 0.501 0.615
C6 0.082 0.564 -0.816
C7 1.243 1.238 -1.491
C8 1.135 2.363 -2.195
C9 -0.102 -0.822 -1.399
C10 -1.006 -0.919 -2.541
C11 -1.042 -2.289 -3.044
N12 -0.378 -3.354 -2.586
C13 0.422 -3.153 -1.536
C14 0.594 -1.923 -0.912
H15 0.358 2.275 5.318
H16 -1.052 1.077 5.347
H17 0.755 1.796 2.990
H18 -1.657 -0.160 3.253
H19 -1.303 -0.704 0.969
H20 0.803 1.338 0.950
H21 -0.825 1.145 -1.031
H22 2.202 0.745 -1.378
H23 1.993 2.810 -2.674
H24 0.181 2.860 -2.315
H25 -1.504 -0.196 -2.910
H26 -1.690 -2.462 -3.892
H27 0.952 -4.024 -1.172
H28 1.245 -1.825 -0.056

Displacements:
C1 0.000 0.000 0.000
C2 0.000 0.000 0.000
C3 0.000 0.000 0.000
C4 0.000 0.000 0.000
N5 0.000 0.000 0.000
C6 0.000 0.000 0.000
C7 0.000 0.000 0.000
C8 0.000 0.000 0.000
C9 0.000 0.000 0.000
C10 -0.068 0.099 -0.050
C11 0.000 0.000 0.000
N12 0.000 0.000 0.000
C13 0.000 0.000 0.000
C14 0.000 0.000 0.000
H15 0.000 0.000 0.000
H16 0.000 0.000 0.000
H17 0.000 0.000 0.000
H18 0.000 0.000 0.000
H19 0.000 0.000 0.000
H20 0.000 0.000 0.000
H21 0.000 0.000 0.000
H22 0.000 0.000 0.000
H23 0.000 0.000 0.000
H24 0.000 0.000 0.000
H25 0.000 0.000 0.000
H26 0.000 0.000 0.000
H27 0.000 0.000 0.000
H28 0.000 0.000 0.000

Forces:
C1 -0.5 -0.1 0.7
C2 0.4 -0.1 -0.9
C3 -0.2 0.3 1.2
C4 -0.1 -0.5 -1.3
N5 0.8 1.3 1.0
C6 3.4 -0.2 3.8
C7 0.2 0.2 0.2
C8 -0.3 0.1 0.1
C9 -37.0 21.8 -38.5
C10 136.0 -198.7 100.5
C11 -15.8 52.4 -2.2
N12 -2.2 12.6 1.7
C13 1.1 0.9 1.5
C14 -7.4 0.3 -8.8
H15 -0.1 0.0 0.0
H16 0.3 0.3 -0.1
H17 -0.2 -0.1 0.1
H18 0.1 0.0 -0.1
H19 0.2 0.2 0.2
H20 -0.1 0.1 0.4
H21 0.4 0.0 0.3
H22 -0.2 0.0 0.0
H23 0.1 0.1 -0.1
H24 0.1 -0.1 0.1
H25 -78.4 113.7 -57.9
H26 -0.1 -5.2 -1.8
H27 0.1 -0.5 0.0
H28 -0.6 1.3 -0.3

Work:
C1 0.0
C2 0.0
C3 0.0
C4 0.0
N5 0.0
C6 0.0
C7 0.0
C8 0.0
C9 0.0
C10 17.0
C11 0.0
N12 0.0
C13 0.0
C14 0.0
H15 0.0
H16 0.0
H17 0.0
H18 0.0
H19 0.0
H20 0.0
H21 0.0
H22 0.0
H23 0.0
H24 0.0
H25 0.0
H26 0.0
H27 0.0
H28 0.0

Sum of the work: 17.0 kcal/mol. Energy above the relaxed shape: 15.9 kcal/mol

C[S@@](=O)/C=N/C(=O)Cc1ccc(C(F)(F)F)cc1

Positions:
C1 -2.055 0.361 4.170
S2 -2.345 0.467 2.403
O3 -2.513 1.863 2.044
C4 -0.686 0.043 1.940
N5 -0.209 -1.160 2.111
C6 1.130 -1.408 1.716
O7 2.036 -1.126 2.391
C8 1.212 -2.130 0.405
C9 0.935 -1.155 -0.687
C10 1.868 -0.180 -0.999
C11 1.579 0.757 -1.962
C12 0.428 0.798 -2.637
C13 0.142 1.806 -3.734
F14 0.556 1.354 -4.946
F15 0.733 2.975 -3.527
F16 -1.133 2.100 -3.863
C17 -0.544 -0.219 -2.357
C18 -0.303 -1.079 -1.334
H19 -1.297 1.097 4.447
H20 -1.736 -0.650 4.432
H21 -2.974 0.627 4.639
H22 -0.167 0.902 1.478
H23 0.462 -2.934 0.394
H24 2.228 -2.521 0.300
H25 2.797 -0.148 -0.512
H26 2.340 1.554 -2.227
H27 -1.534 -0.188 -2.869
H28 -1.067 -1.841 -1.120

Displacements:
C1 -0.009 -0.009 0.003
S2 0.022 0.003 0.005
O3 0.028 -0.024 0.005
C4 -0.018 -0.005 0.007
N5 0.009 -0.046 -0.009
C6 0.022 0.012 -0.019
O7 -0.016 0.035 -0.045
C8 0.011 -0.010 0.008
C9 0.011 -0.030 0.016
C10 -0.010 -0.024 0.014
C11 -0.042 -0.043 0.025
C12 0.028 0.005 0.015
C13 -0.001 0.014 0.008
F14 -0.023 0.011 -0.017
F15 -0.036 0.024 -0.013
F16 0.024 0.043 0.019
C17 0.016 -0.055 -0.007
C18 -0.007 0.039 0.040
H19 -0.004 -0.014 0.022
H20 -0.025 -0.012 0.029
H21 0.013 0.035 -0.025
H22 -0.024 0.017 0.018
H23 -0.012 -0.003 0.029
H24 0.022 0.008 -0.013
H25 -0.026 0.000 -0.026
H26 -0.022 0.004 -0.006
H27 -0.026 -0.028 -0.002
H28 -0.021 0.018 0.013

Forces:
C1 20.5 0.4 -1.8
S2 -10.5 -33.5 7.1
O3 -2.7 31.3 -6.9
C4 34.5 -44.7 2.7
N5 -27.9 55.5 -5.9
C6 -61.6 -18.8 -33.1
O7 65.6 21.0 45.7
C8 -0.1 -14.2 -6.1
C9 -4.5 18.1 -3.5
C10 -18.0 -14.9 -2.1
C11 72.1 57.6 -7.7
C12 -72.4 -28.6 -27.9
C13 13.2 -5.4 -6.7
F14 -0.1 1.2 12.3
F15 18.9 4.9 4.5
F16 -24.8 -9.6 1.5
C17 -13.3 51.7 -23.7
C18 -10.7 -45.9 5.4
H19 0.0 -2.8 -2.0
H20 -2.3 2.8 -1.9
H21 -17.2 1.3 8.0
H22 -0.2 -8.4 2.3
H23 8.6 3.5 -0.2
H24 -5.8 -2.4 2.1
H25 25.1 -0.8 13.4
H26 -19.0 -25.0 12.7
H27 23.6 -3.5 10.4
H28 8.8 9.1 2.0

Work:
C1 0.1
S2 0.1
O3 0.4
C4 0.2
N5 1.4
C6 0.5
O7 1.2
C8 0.0
C9 0.3
C10 -0.3
C11 2.8
C12 1.3
C13 0.1
F14 0.1
F15 0.3
F16 0.5
C17 1.4
C18 0.7
H19 0.0
H20 0.0
H21 0.2
H22 0.0
H23 0.1
H24 0.1
H25 0.5
H26 -0.1
H27 0.3
H28 0.0

Sum of the work: 12.3 kcal/mol. Energy above the relaxed shape: 12.2 kcal/mol

COC([SiH3])(Cc1ccc(C(F)(F)F)cc1)OC

Positions:
C1 -2.127 1.078 -3.282
O2 -0.772 1.089 -2.832
C3 -0.429 0.905 -1.410
Si4 1.439 1.051 -1.404
C5 -0.857 -0.579 -1.075
C6 -0.220 -1.019 0.263
C7 0.774 -1.958 0.296
C8 1.399 -2.398 1.475
C9 0.841 -1.859 2.693
C10 1.549 -2.337 3.867
F11 1.540 -1.349 4.718
F12 2.709 -2.801 3.774
F13 0.872 -3.263 4.503
C14 -0.204 -0.952 2.604
C15 -0.789 -0.488 1.433
O16 -1.103 1.731 -0.555
C17 -0.739 3.033 -0.587
H18 -2.230 1.410 -4.096
H19 -2.326 -0.055 -3.387
H20 -2.603 1.669 -2.503
H21 1.977 1.087 -0.182
H22 2.044 -0.094 -2.007
H23 1.921 2.330 -2.230
H24 -2.021 -0.492 -1.026
H25 -0.633 -1.317 -1.814
H26 0.966 -2.230 -0.844
H27 2.184 -3.218 1.287
H28 -0.367 -0.594 3.586
H29 -1.394 0.215 1.357
H30 -1.337 3.712 -0.126
H31 0.356 3.462 -0.302
H32 -1.012 3.455 -1.687

Displacements:
C1 -0.063 0.019 -0.083
O2 -0.071 -0.130 -0.007
C3 -0.029 -0.014 0.062
Si4 -0.075 -0.054 0.019
C5 -0.001 -0.084 0.017
C6 0.032 -0.033 0.068
C7 0.011 -0.016 0.118
C8 0.040 -0.022 0.119
C9 -0.094 -0.007 0.123
C10 0.014 0.006 0.015
F11 -0.076 0.023 -0.051
F12 -0.057 0.031 0.096
F13 0.071 0.063 0.105
C14 -0.121 -0.047 -0.003
C15 -0.119 -0.013 0.006
O16 0.000 -0.045 0.039
C17 0.014 -0.112 0.118
H18 -0.057 -0.140 0.066
H19 0.002 -0.061 -0.082
H20 0.124 0.140 -0.029
H21 -0.009 -0.149 -0.150
H22 -0.046 0.011 0.031
H23 0.011 0.037 -0.030
H24 -0.077 -0.008 -0.015
H25 -0.054 -0.153 0.093
H26 -0.129 0.120 -0.076
H27 0.037 -0.105 -0.043
H28 0.043 -0.093 0.031
H29 0.056 -0.057 -0.093
H30 0.107 0.018 -0.053
H31 0.090 0.139 0.052
H32 -0.168 -0.037 0.048

Forces:
C1 46.9 -161.7 286.3
O2 41.6 25.5 -1.7
C3 -16.2 -55.6 -57.4
Si4 1.8 47.3 -89.8
C5 -34.3 34.0 43.5
C6 -63.2 23.8 -5.0
C7 15.4 -12.8 -67.2
C8 -15.5 -11.9 -27.6
C9 45.9 -45.4 -124.2
C10 -81.9 27.6 40.9
F11 20.2 59.0 46.5
F12 90.4 -19.7 -32.8
F13 -40.7 -52.3 14.5
C14 14.6 2.4 29.8
C15 161.2 -155.9 11.4
O16 -17.3 -21.9 34.9
C17 65.5 80.6 -106.3
H18 -17.0 120.8 -261.7
H19 -20.7 39.5 14.3
H20 -29.1 -13.1 -6.1
H21 25.9 7.6 77.8
H22 2.8 -19.4 -13.9
H23 -13.6 -30.5 20.9
H24 44.7 -10.3 6.4
H25 9.3 1.3 -19.5
H26 13.6 -6.5 65.1
H27 -26.3 35.4 27.0
H28 -27.0 20.2 14.7
H29 -130.1 138.1 -3.8
H30 -52.5 20.0 57.8
H31 -46.5 -45.0 -16.2
H32 32.4 -21.2 41.3

Work:
C1 14.9
O2 3.1
C3 1.2
Si4 2.2
C5 1.0
C6 1.6
C7 3.8
C8 1.8
C9 9.6
C10 0.2
F11 1.3
F12 4.5
F13 2.3
C14 1.0
C15 8.5
O16 -1.2
C17 10.3
H18 16.6
H19 1.8
H20 2.6
H21 6.5
H22 0.4
H23 1.0
H24 1.7
H25 1.3
H26 3.7
H27 2.9
H28 1.3
H29 7.4
H30 4.2
H31 5.6
H32 1.3

Sum of the work: 124.5 kcal/mol. Energy above the relaxed shape: 119.6 kcal/mol

COCC/C(O)=C\[N+](=O)[O-]

Positions:
C1 1.571 2.271 1.360
O2 0.744 1.306 1.410
C3 1.273 0.272 0.333
C4 0.217 -0.801 0.310
C5 -1.038 -0.374 -0.187
O6 -1.654 0.713 -0.131
C7 -1.662 -1.040 -1.178
N8 -1.578 -2.513 -1.784
O9 -2.238 -2.944 -2.804
O10 -0.630 -3.071 -1.255
H11 1.749 2.786 0.163
H12 2.360 2.095 1.842
H13 1.008 3.081 2.043
H14 1.956 -0.171 0.874
H15 1.275 0.721 -0.586
H16 0.671 -1.778 -0.341
H17 0.079 -1.253 1.509
H18 -0.908 1.275 0.500
H19 -2.696 -0.850 -1.753

Displacements:
C1 0.065 -0.126 0.035
O2 0.102 0.028 0.163
C3 0.109 0.015 -0.071
C4 0.067 0.067 -0.009
C5 0.075 0.084 0.190
O6 -0.038 -0.030 -0.090
C7 0.164 0.101 0.116
N8 -0.067 -0.072 0.017
O9 0.003 -0.098 -0.104
O10 -0.060 0.016 0.089
H11 0.096 -0.061 -0.177
H12 -0.116 -0.006 0.111
H13 -0.033 -0.038 0.054
H14 -0.143 -0.053 0.050
H15 -0.099 0.050 0.003
H16 0.086 -0.058 -0.151
H17 0.184 -0.068 0.176
H18 0.077 0.094 -0.058
H19 0.022 -0.119 -0.021

Forces:
C1 -101.2 226.9 -84.8
O2 -79.0 -151.4 -77.4
C3 -145.0 11.8 67.1
C4 59.7 -91.6 72.3
C5 -23.4 -134.7 -110.8
O6 55.6 188.4 125.6
C7 -125.4 -96.7 -114.8
N8 28.2 37.3 -10.4
O9 35.0 39.7 78.0
O10 0.1 -46.7 -10.6
H11 -5.8 -30.8 80.0
H12 165.1 -30.3 70.9
H13 35.2 -17.4 -38.9
H14 113.5 -34.3 33.0
H15 27.5 33.2 -46.9
H16 -37.1 64.7 42.0
H17 10.4 29.0 -76.0
H18 -69.1 -21.9 -42.4
H19 55.9 25.0 44.1

Work:
C1 19.1
O2 12.5
C3 10.2
C4 1.4
C5 17.1
O6 9.5
C7 21.8
N8 2.4
O9 5.9
O10 0.8
H11 6.4
H12 5.5
H13 1.3
H14 6.4
H15 0.6
H16 6.6
H17 6.7
H18 2.5
H19 1.3

Sum of the work: 138.1 kcal/mol. Energy above the relaxed shape: 149.2 kcal/mol